## Reaction enthalpies from bond strengths (calculated, gas phase, 298.15 K, bond dissociation enthalpies in kJ/mol, machine-learned potential, ±2 kJ/mol)

COc1ccc(S)cc1 + hydrogen peroxide (OO) -> COc1ccc(S)cc1O + water (O); broken C-H in COc1ccc(S)cc1 471.0, O-O in hydrogen peroxide (OO) 209.5; formed C-O in COc1ccc(S)cc1O 469.6, H-O in water (O) 496.4; ΔH 680.5 - 966.0 = -285.5 kJ/mol